Distorted molecules, calculated positions (Å), displacements from the relaxed shape (Å), forces (eV/Å, ±0.009) and work on the way back, half of force times distance (eV). Atoms in the order of the SMILES, hydrogens last

# COc1ccc(C(=O)CC(C)=O)cc1

atom x y z dx dy dz Fx Fy Fz work
C1 0.351 0.420 4.512 -0.051 -0.001 -0.019 3.137 0.632 0.848 0.088
O2 1.198 -0.381 3.679 -0.009 -0.006 0.000 -0.690 0.116 -0.315 -0.003
C3 0.839 -0.487 2.357 0.001 -0.024 -0.025 0.767 0.443 2.127 0.032
C4 1.699 -1.247 1.609 0.036 0.007 0.038 -1.247 -0.199 -3.480 0.089
C5 1.403 -1.389 0.222 0.031 0.016 -0.012 -0.740 0.389 1.035 0.015
C6 0.216 -0.775 -0.326 -0.031 0.007 0.002 2.131 -0.781 0.450 0.035
C7 0.002 -0.951 -1.775 0.014 0.016 -0.001 0.281 -0.557 -0.651 0.002
O8 0.817 -1.493 -2.518 0.024 0.024 -0.016 -0.271 0.354 0.701 0.005
C9 -1.278 -0.449 -2.366 0.030 -0.027 -0.004 -1.842 0.648 -0.152 0.036
C10 -1.196 1.073 -2.667 -0.040 0.016 0.024 2.639 -2.551 -2.376 0.102
C11 -0.324 1.387 -3.891 0.001 0.006 0.009 -1.371 -0.908 -0.083 0.004
O12 -1.668 1.902 -1.991 0.009 -0.007 0.013 -1.577 2.081 1.875 0.002
C13 -0.574 0.011 0.505 -0.009 0.008 0.019 0.560 -0.625 -0.570 0.010
C14 -0.240 0.167 1.833 0.036 -0.004 -0.004 -1.341 0.652 -0.112 0.025
H15 -0.622 0.056 4.570 -0.005 0.020 -0.008 -1.639 -0.712 0.092 0.003
H16 0.882 0.368 5.504 0.023 0.006 -0.008 -0.887 0.101 -0.928 0.006
H17 0.368 1.464 4.178 -0.017 0.004 -0.018 -0.122 -0.172 0.021 -0.001
H18 2.513 -1.732 2.045 -0.008 0.000 0.024 1.123 -0.553 0.628 -0.003
H19 2.031 -1.998 -0.432 0.029 0.007 -0.027 -0.226 0.294 0.228 0.005
H20 -2.143 -0.558 -1.668 0.001 -0.017 0.011 0.690 -0.165 -0.547 0.001
H21 -1.481 -0.970 -3.327 0.002 0.011 -0.047 0.243 0.216 0.758 0.016
H22 0.579 0.809 -3.914 -0.024 -0.002 -0.030 0.511 -0.255 0.301 0.010
H23 -0.144 2.426 -3.948 -0.018 -0.021 -0.007 0.276 1.078 -0.031 0.014
H24 -0.867 1.067 -4.792 0.004 -0.008 0.001 -0.029 0.144 0.193 0.001
H25 -1.422 0.498 0.097 -0.001 -0.020 0.026 -0.632 0.461 -0.134 0.006
H26 -0.896 0.793 2.425 0.020 0.000 -0.016 0.257 -0.131 0.119 -0.002

Sum of the work: 0.500 eV. Energy above the relaxed shape: 0.497 eV

# CC(=O)C1=C[C@@H](CO)C1

atom x y z dx dy dz Fx Fy Fz work
C1 0.390 -1.371 2.611 0.056 0.129 -0.084 -3.293 -8.372 0.938 0.672
C2 0.503 -0.107 2.105 0.054 -0.025 -0.093 -1.277 -0.557 -0.595 0.000
O3 0.604 0.749 2.885 0.035 -0.116 -0.067 1.029 5.817 3.537 0.438
C4 0.368 0.116 0.747 -0.040 -0.012 0.004 0.743 0.938 -5.990 0.032
C5 0.301 -0.714 -0.368 0.016 -0.026 -0.046 1.216 8.144 1.349 0.127
C6 0.426 0.478 -1.424 0.079 0.031 -0.104 3.167 -2.576 2.417 0.041
C7 -0.749 0.607 -2.233 0.149 -0.064 -0.092 -5.977 3.574 4.773 0.779
O8 -1.110 -0.361 -3.004 -0.085 0.063 0.034 6.940 -4.529 1.161 0.418
C9 0.557 1.501 -0.022 0.061 0.109 0.061 -1.804 -5.332 -2.358 0.418
H10 0.400 -1.623 3.669 -0.002 -0.113 -0.110 0.398 1.205 0.165 0.078
H11 -0.631 -1.978 2.332 -0.013 -0.051 -0.050 1.940 1.822 0.102 0.062
H12 1.071 -2.056 2.168 -0.054 0.058 -0.098 0.948 -0.610 -0.546 0.017
H13 0.143 -1.661 -0.507 -0.032 0.095 -0.063 -0.759 -5.247 -0.637 0.217
H14 1.341 0.348 -2.160 0.121 -0.073 -0.187 -1.362 0.477 1.741 0.263
H15 -1.816 0.763 -1.482 -0.050 0.030 -0.007 2.793 -0.122 -0.784 0.069
H16 -0.745 1.584 -2.557 0.068 -0.032 0.129 0.112 2.218 -2.126 0.169
H17 -1.781 -0.423 -3.534 0.030 -0.130 0.036 -5.837 0.725 -4.031 0.207
H18 -0.313 2.082 -0.092 0.012 -0.013 -0.149 -0.871 1.195 0.509 0.051
H19 1.473 1.960 0.019 0.031 0.034 0.039 1.894 1.231 0.374 -0.058

Sum of the work: 3.998 eV. Energy above the relaxed shape: 4.170 eV